**Calculated heats of reaction (gas phase, 298.15 K, machine-learned potential, ±0.7 kcal/mol)**

| reaction | heat of reaction (kcal/mol) |
| --- | --- |
| COC=CC(F)F + water (O) = COCC(O)C(F)F | -6.4 |
| C#Cc1ccc(C(C)(C)C)nc1 + chlorine (ClCl) = C#Cc1ccc(C(C)(C)CCl)nc1 + hydrogen chloride (Cl) | -29.2 |
| COC(=O)CN=CCC(N)=O + chlorine (ClCl) = COC(=O)CN=CC(Cl)C(N)=O + hydrogen chloride (Cl) | -22.6 |
| CC(=O)OCC(C(=O)O)C(=O)NCO + methane (C) = CC(C(=O)O)C(=O)NCO + methyl acetate (COC(C)=O) | 4.3 |